Computed conformers (gas phase, atoms numbered as in the SMILES, hydrogens last, ±0.4 kJ/mol)

c1cc(NC[C@@]23CCOC[C@@H]2CCN3)c2ncncc2c1

| conformer | shape | ΔE (kJ/mol) |
| --- | --- | --- |
| 1 | C2-C3-N4-C5 -15°; C3-N4-C5-C6 177°; N4-C5-C6-C7 177°; C5 on C6 axial; N14 on C6 equatorial; C12 on C11 axial | 0.00 |
| 2 | C2-C3-N4-C5 19°; C3-N4-C5-C6 -162°; N4-C5-C6-C7 71°; C5 on C6 axial; N14 on C6 equatorial; C12 on C11 axial | 6.67 |
| 3 | C2-C3-N4-C5 17°; C3-N4-C5-C6 180°; N4-C5-C6-C7 68° | 9.19 |
| 4 | C2-C3-N4-C5 18°; C3-N4-C5-C6 -175°; N4-C5-C6-C7 62° | 9.87 |
| 5 | C2-C3-N4-C5 20°; C3-N4-C5-C6 101°; N4-C5-C6-C7 172° | 11.77 |

c1cc(NC[C@@]23CCOC[C@H]2CCN3)c2ncncc2c1

| conformer | shape | ΔE (kJ/mol) |
| --- | --- | --- |
| 1 | C2-C3-N4-C5 16°; C3-N4-C5-C6 -179°; N4-C5-C6-C7 71°; C5 on C6 axial; N14 on C6 equatorial; C12 on C11 equatorial | 0.00 |
| 2 | C2-C3-N4-C5 6°; C3-N4-C5-C6 135°; N4-C5-C6-C7 158°; C5 on C6 axial; N14 on C6 equatorial; C12 on C11 equatorial | 11.99 |

C#CCc1cc(OC(N)=O)c(SCOC)c(C(N)=O)c1SC

| conformer | shape | ΔE (kJ/mol) |
| --- | --- | --- |
| 1 | C2-C3-C4-C5 98°; C5-C6-O7-C8 -111°; C6-O7-C8-N9 -172°; O7-C8-N9-H27 169°; C6-C11-S12-C13 -104° | 0.00 |
| 2 | C2-C3-C4-C5 -3°; C5-C6-O7-C8 66°; C6-O7-C8-N9 171°; O7-C8-N9-H27 -167°; C6-C11-S12-C13 94° | 0.89 |
| 3 | C2-C3-C4-C5 99°; C5-C6-O7-C8 54°; C6-O7-C8-N9 -176°; O7-C8-N9-H27 -169°; C6-C11-S12-C13 99° | 2.22 |
| 4 | C2-C3-C4-C5 99°; C5-C6-O7-C8 67°; C6-O7-C8-N9 172°; O7-C8-N9-H27 -167°; C6-C11-S12-C13 89° | 4.00 |
| 5 | C2-C3-C4-C5 -79°; C5-C6-O7-C8 79°; C6-O7-C8-N9 -179°; O7-C8-N9-H27 10°; C6-C11-S12-C13 78°; hydrogen bond N18-H···O14 2.00 Å | 6.18 |

CC(C)(C)C1CCN(C(C)(C)C)CC1

| conformer | shape | ΔE (kJ/mol) |
| --- | --- | --- |
| 1 | C1-C2-C5-C6 56°; C7-N8-C9-C10 -64°; C2 on C5 equatorial; C9 on N8 equatorial | 0.00 |
| 2 | C1-C2-C5-C6 -175°; C7-N8-C9-C10 -48°; C2 on C5 equatorial; C9 on N8 axial | 18.85 |
| 3 | C1-C2-C5-C6 -70°; C7-N8-C9-C10 55° | 19.41 |
| 4 | C1-C2-C5-C6 167°; C7-N8-C9-C10 -66° | 26.25 |

CC(C)[C@@H](Br)c1ccccc1

| conformer | shape | ΔE (kJ/mol) |
| --- | --- | --- |
| 1 | C1-C2-C4-Br5 60°; C2-C4-C6-C7 -54° | 0.00 |
| 2 | C1-C2-C4-Br5 169°; C2-C4-C6-C7 101° | 2.64 |
| 3 | C1-C2-C4-Br5 63°; C2-C4-C6-C7 -86° | 2.77 |
| 4 | C1-C2-C4-Br5 -53°; C2-C4-C6-C7 176° | 10.60 |

C#Cc1cncc(NC(C)=O)c1

| conformer | shape | ΔE (kJ/mol) |
| --- | --- | --- |
| 1 | C6-C7-N8-C9 178°; C7-N8-C9-C10 -178° | 0.00 |
| 2 | C6-C7-N8-C9 2°; C7-N8-C9-C10 178° | 4.53 |
| 3 | C6-C7-N8-C9 -179°; C7-N8-C9-C10 0° | 16.99 |
| 4 | C6-C7-N8-C9 0°; C7-N8-C9-C10 0° | 19.36 |